**Calculated effects of one substituent (gas phase, 298.15 K, ±0.5 kcal/mol)**

**Bond dissociation enthalpy**

substituent	molecule	product	bond dissociation enthalpy (kcal/mol)
tert-butyl	CC(C)(C)C(N)C(=O)NCCN	CC(C)(C)C(N)[C]=O + [NH]CCN	96.9
cyclopropyl	NCCNC(=O)C(N)C1CC1	[NH]CCN + NC([C]=O)C1CC1	98.3
ethynyl	C#CC(N)C(=O)NCCN	C#CC(N)[C]=O + [NH]CCN	98.9
methoxycarbonyl	COC(=O)C(N)C(=O)NCCN	COC(=O)C(N)[C]=O + [NH]CCN	99.5
mercapto	NCCNC(=O)C(N)S	[NH]CCN + NC(S)[C]=O	99.9
acetoxy	CC(=O)OC(N)C(=O)NCCN	CC(=O)OC(N)[C]=O + [NH]CCN	101.2
acetyl	CC(=O)C(N)C(=O)NCCN	CC(=O)C(N)[C]=O + [NH]CCN	102.1
carboxy	NCCNC(=O)C(N)C(=O)O	[NH]CCN + NC([C]=O)C(=O)O	104.9

substituent	molecule	product	bond dissociation enthalpy (kcal/mol)
tert-butyl	CC(C)(C)c1ccco1	CC(C)(C)c1[c]cco1 + [H]	119.6
ethyl	CCc1ccco1	CCc1[c]cco1 + [H]	119.8
methyl	Cc1ccco1	Cc1[c]cco1 + [H]	119.8
ethynyl	C#Cc1ccco1	C#Cc1[c]cco1 + [H]	120.5
methoxycarbonyl	COC(=O)c1ccco1	COC(=O)c1[c]cco1 + [H]	120.8
acetoxy	CC(=O)Oc1ccco1	CC(=O)Oc1[c]cco1 + [H]	121.1
bromo	Brc1ccco1	Brc1[c]cco1 + [H]	121.2
trifluoromethyl	FC(F)(F)c1ccco1	FC(F)(F)c1[c]cco1 + [H]	121.2

**Proton affinity**

substituent	molecule	product	proton affinity (kcal/mol)
cyanomethyl	N#CCC(O)Cl	N#CCC([OH2+])Cl	167.6
4-nitrophenyl	O=[N+]([O-])c1ccc(C(O)Cl)cc1	O=[N+]([O-])c1ccc(C([OH2+])Cl)cc1	172.8
silyl	OC([SiH3])Cl	[OH2+]C([SiH3])Cl	175.2
propynyl	CC#CC(O)Cl	CC#CC([OH2+])Cl	178.1
propargyl	C#CCC(O)Cl	C#CCC([OH2+])Cl	179.1
isopropyl	CC(C)C(O)Cl	CC(C)C([OH2+])Cl	179.4
4-fluorophenyl	OC(Cl)c1ccc(F)cc1	[OH2+]C(Cl)c1ccc(F)cc1	180.3
4-methylphenyl	Cc1ccc(C(O)Cl)cc1	Cc1ccc(C([OH2+])Cl)cc1	185.2